Computed bond dissociation enthalpy by substituent (isolated molecules, 298.15 K, from a machine-learned potential, ±2 kJ/mol)

substituent: molecule | product | bond dissociation enthalpy (kJ/mol)
- H: c1ccc(-c2ccncc2)cc1 | [c]1cnccc1-c1ccccc1 + [H] | 473
- ethyl: CCc1cc(-c2ccccc2)ccn1 | CCc1cc(-c2ccccc2)[c]cn1 + [H] | 474
- aminomethyl: NCc1cc(-c2ccccc2)ccn1 | NCc1cc(-c2ccccc2)[c]cn1 + [H] | 475
- carbamoyl: NC(=O)c1cc(-c2ccccc2)ccn1 | NC(=O)c1cc(-c2ccccc2)[c]cn1 + [H] | 475
- acetamido: CC(=O)Nc1cc(-c2ccccc2)ccn1 | CC(=O)Nc1cc(-c2ccccc2)[c]cn1 + [H] | 477

- methylthio: CSCS(=O)(=O)NCO | CS[CH]S(=O)(=O)NCO + [H] | 387
- hydroxy: O=S(=O)(CO)NCO | O=S(=O)([CH]O)NCO + [H] | 398
- acetamido: CC(=O)NCS(=O)(=O)NCO | CC(=O)N[CH]S(=O)(=O)NCO + [H] | 410
- aminomethyl: NCCS(=O)(=O)NCO | NC[CH]S(=O)(=O)NCO + [H] | 421
- H: CS(=O)(=O)NCO | [CH2]S(=O)(=O)NCO + [H] | 436

- propargyl: C#CCc1cccc(CCN)c1 | C#CCc1cccc([CH]CN)c1 + [H] | 370
- carbamoyl: NCCc1cccc(C(N)=O)c1 | NC[CH]c1cccc(C(N)=O)c1 + [H] | 374
- aminomethyl: NCCc1cccc(CN)c1 | NC[CH]c1cccc(CN)c1 + [H] | 374
- 4-fluorophenyl: NCCc1cccc(-c2ccc(F)cc2)c1 | NC[CH]c1cccc(-c2ccc(F)cc2)c1 + [H] | 376
- bromo: NCCc1cccc(Br)c1 | NC[CH]c1cccc(Br)c1 + [H] | 377